Reaction thermochemistry (computed, gas phase, 298.15 K, from a machine-learned potential, ±0.8 kcal/mol):

| reaction | type | heat of reaction (kcal/mol) | ΔG (kcal/mol) | log10 K |
| --- | --- | --- | --- | --- |
| CC(=O)OC1CC(=O)N(O)C1 + water, O -> acetic acid, CC(=O)O + O=C1CC(O)CN1O | hydrolysis of the C(=O)-O bond | 3.5 | 2.2 | -1.6 |
| CC(=O)OC1CC(=O)N(O)C1 + chlorine, ClCl -> CC(=O)OC1CC(=O)N(O)C1Cl + hydrogen chloride, Cl | chlorination of a saturated carbon | -30.5 | -29.9 | 21.9 |
| CC(=O)OC1CC(=O)N(O)C1 + methane, C -> ethane, CC + O=COC1CC(=O)N(O)C1 | exchange of groups with methane | 10.5 | 10.2 | -7.5 |
| CC(=O)OC1CC(=O)N(O)C1 + chlorine, ClCl -> CC(=O)OC1CN(O)C(=O)C1Cl + hydrogen chloride, Cl | chlorination of a saturated carbon | -24.8 | -24.2 | 17.8 |
| CSc1csc(C(C)=O)n1 + methane, C -> ethane, CC + CSc1csc(C=O)n1 | exchange of groups with methane | 10.8 | 10.1 | -7.4 |
| CSc1csc(C(C)=O)n1 + chlorine, ClCl -> CSc1csc(C(=O)CCl)n1 + hydrogen chloride, Cl | chlorination of a saturated carbon | -23.5 | -23.1 | 16.9 |
| CSc1csc(C(C)=O)n1 + water, O -> CSc1csc(C(C)(O)O)n1 | hydration of the carbonyl group | -3.1 | 8.7 | -6.4 |
| CSc1csc(C(C)=O)n1 + methylamine, CN -> CN=C(C)c1nc(SC)cs1 + water, O | imine formation with methylamine | -2.5 | -1.7 | 1.3 |
| C#Cc1cccc(C=CCN(C)C)c1 + chlorine, ClCl -> C#Cc1ccc(Cl)c(C=CCN(C)C)c1 + hydrogen chloride, Cl | chlorination of the aromatic ring | -28.8 | -28.1 | 20.6 |
| C#Cc1cccc(C=CCN(C)C)c1 + hydrogen bromide, Br -> C#Cc1cccc(CC(Br)CN(C)C)c1 | addition of hydrogen bromide to the C=C bond | -16.0 | -4.1 | 3.0 |
| C#Cc1cccc(C=CCN(C)C)c1 + nitric acid, O[N+](=O)[O-] -> C#Cc1ccc([N+](=O)[O-])c(C=CCN(C)C)c1 + water, O | nitration of the aromatic ring with nitric acid | -26.8 | -25.0 | 18.3 |
| C#Cc1cccc(C=CCN(C)C)c1 + hydrogen chloride, Cl -> C#Cc1cccc(CC(Cl)CN(C)C)c1 | addition of hydrogen chloride to the C=C bond | -13.6 | -1.9 | 1.4 |
| CSC(Cc1ccc(N)cc1)OC(C)=O + chlorine, ClCl -> CSC(Cc1ccc(N)cc1Cl)OC(C)=O + hydrogen chloride, Cl | chlorination of the aromatic ring | -30.2 | -29.3 | 21.5 |
| CSC(Cc1ccc(N)cc1)OC(C)=O + nitric acid, O[N+](=O)[O-] -> CSC(Cc1ccc(N)c([N+](=O)[O-])c1)OC(C)=O + water, O | nitration of the aromatic ring with nitric acid | -32.2 | -30.2 | 22.2 |
| CSC(Cc1ccc(N)cc1)OC(C)=O + methane, C -> CCc1ccc(N)cc1 + CSCOC(C)=O | exchange of groups with methane | 7.6 | 4.5 | -3.3 |
| CSC(Cc1ccc(N)cc1)OC(C)=O + hydrogen peroxide, OO -> CC(=O)OC(Cc1ccc(N)cc1)S(C)=O + water, O | oxidation of the sulfur atom with hydrogen peroxide | -49.9 | -48.2 | 35.3 |
| COCOC(=S)CNC(C)=O + water, O -> acetic acid, CC(=O)O + COCOC(=S)CN | hydrolysis of the C(=O)-N bond | 6.3 | 4.5 | -3.3 |
| COCOC(=S)CNC(C)=O + methane, C -> N-methylacetamide, CNC(C)=O + COCOC(C)=S | exchange of groups with methane | 4.1 | 0.4 | -0.3 |
| COCOC(=S)CNC(C)=O + chlorine, ClCl -> COC(Cl)OC(=S)CNC(C)=O + hydrogen chloride, Cl | chlorination of a saturated carbon | -30.0 | -28.8 | 21.1 |
| COCOC(=S)CNC(C)=O + chlorine, ClCl -> CC(=O)NCC(=S)OCOCCl + hydrogen chloride, Cl | chlorination of a saturated carbon | -29.2 | -28.0 | 20.5 |
| O=C(O)c1cncc(Cc2ccccc2)c1 + methane, C -> Cc1cncc(Cc2ccccc2)c1 + formic acid, O=CO | exchange of groups with methane | 8.9 | 6.0 | -4.4 |
| O=C(O)c1cncc(Cc2ccccc2)c1 + nitric acid, O[N+](=O)[O-] -> O=C(O)c1cnc([N+](=O)[O-])c(Cc2ccccc2)c1 + water, O | nitration of the aromatic ring with nitric acid | -26.9 | -25.2 | 18.5 |
| O=C(O)c1cncc(Cc2ccccc2)c1 + methanol, CO -> COC(=O)c1cncc(Cc2ccccc2)c1 + water, O | esterification with methanol | -5.1 | -3.8 | 2.8 |
| O=C(O)c1cncc(Cc2ccccc2)c1 + nitric acid, O[N+](=O)[O-] -> O=C(O)c1cncc(Cc2ccccc2)c1[N+](=O)[O-] + water, O | nitration of the aromatic ring with nitric acid | -21.6 | -19.7 | 14.4 |
| O=CCC(=O)c1ccc(C(F)(F)F)cc1 + hydroxylamine, NO -> O=CCC(=NO)c1ccc(C(F)(F)F)cc1 + water, O | oxime formation | -12.1 | -10.4 | 7.6 |
| O=CCC(=O)c1ccc(C(F)(F)F)cc1 + methane, C -> propanal, CCC=O + O=Cc1ccc(C(F)(F)F)cc1 | exchange of groups with methane | 5.9 | 3.6 | -2.6 |
| O=CCC(=O)c1ccc(C(F)(F)F)cc1 + hydrogen peroxide, OO -> O=C(O)CC(=O)c1ccc(C(F)(F)F)cc1 + water, O | oxidation of the C(=O)-H group with hydrogen peroxide | -87.9 | -86.2 | 63.2 |
| O=CCC(=O)c1ccc(C(F)(F)F)cc1 + methane, C -> formaldehyde, C=O + CCC(=O)c1ccc(C(F)(F)F)cc1 | exchange of groups with methane | 7.9 | 6.7 | -4.9 |